## Bond lengths and angles, computed (gas phase, atoms numbered as in the SMILES, hydrogens last)

### NS(=O)(=O)[C@H]1CCCNc2nnncc21

bond: length (Å)
- N1-S2: 1.641
- S2=O3: 1.428
- S2=O4: 1.429
- S2-C5: 1.806
- C5-C6: 1.529
- C6-C7: 1.522
- C7-C8: 1.517
- C8-N9: 1.455
- N9-C10: 1.358
- C10:N11: 1.355
- N11:N12: 1.305
- N12:N13: 1.325
- N13:C14: 1.333
- C14:C15: 1.385
- C15-C5: 1.500
- C15:C10: 1.401
- N1-H16: 1.010
- N1-H17: 1.010
- C5-H18: 1.092
- C6-H19: 1.089
- C6-H20: 1.093
- C7-H21: 1.089
- C7-H22: 1.091
- C8-H23: 1.097
- C8-H24: 1.088
- N9-H25: 1.009
- C14-H26: 1.083

angle: value (degrees)
- N1-S2-O3: 108.4
- N1-S2-O4: 107.4
- N1-S2-C5: 102.3
- O3-S2-O4: 121.6
- O3-S2-C5: 108.7
- O4-S2-C5: 106.8
- S2-C5-C6: 109.7
- S2-C5-C15: 109.3
- C6-C5-C15: 118.5
- C5-C6-C7: 116.4
- C6-C7-C8: 113.4
- C7-C8-N9: 114.7
- C8-N9-C10: 124.2
- N9-C10-N11: 113.3

### NS(=O)(=O)[C@H]1CCCO[C@H](Br)C1

bond: length (Å)
- N1-S2: 1.646
- S2=O3: 1.429
- S2=O4: 1.431
- S2-C5: 1.786
- C5-C6: 1.530
- C6-C7: 1.531
- C7-C8: 1.521
- C8-O9: 1.429
- O9-C10: 1.368
- C10-Br11: 2.003
- C10-C12: 1.523
- C12-C5: 1.528
- N1-H13: 1.010
- N1-H14: 1.009
- C5-H15: 1.091
- C6-H16: 1.091
- C6-H17: 1.089
- C7-H18: 1.091
- C7-H19: 1.091
- C8-H20: 1.094
- C8-H21: 1.086
- C10-H22: 1.084
- C12-H23: 1.090
- C12-H24: 1.092

angle: value (degrees)
- N1-S2-O3: 107.8
- N1-S2-O4: 107.6
- N1-S2-C5: 102.5
- O3-S2-O4: 121.2
- O3-S2-C5: 107.8
- O4-S2-C5: 108.3
- S2-C5-C6: 110.2
- S2-C5-C12: 107.6
- C6-C5-C12: 115.2
- C5-C6-C7: 114.1
- C6-C7-C8: 115.6
- C7-C8-O9: 112.4
- C8-O9-C10: 117.7
- O9-C10-Br11: 110.8

### NS(=O)(=O)[C@H]1CCCOC1

bond: length (Å)
- N1-S2: 1.647
- S2=O3: 1.430
- S2=O4: 1.429
- S2-C5: 1.775
- C5-C6: 1.528
- C6-C7: 1.526
- C7-C8: 1.517
- C8-O9: 1.419
- O9-C10: 1.412
- C10-C5: 1.527
- N1-H11: 1.010
- N1-H12: 1.010
- C5-H13: 1.092
- C6-H14: 1.093
- C6-H15: 1.088
- C7-H16: 1.091
- C7-H17: 1.092
- C8-H18: 1.087
- C8-H19: 1.097
- C10-H20: 1.087
- C10-H21: 1.096

angle: value (degrees)
- N1-S2-O3: 107.3
- N1-S2-O4: 107.9
- N1-S2-C5: 103.0
- O3-S2-O4: 121.4
- O3-S2-C5: 108.1
- O4-S2-C5: 107.7
- S2-C5-C6: 109.2
- S2-C5-C10: 111.5
- C6-C5-C10: 110.3
- C5-C6-C7: 109.0
- C6-C7-C8: 110.3
- C7-C8-O9: 111.1
- C8-O9-C10: 111.3
- O9-C10-C5: 110.2

### NS(=O)(=O)[C@H]1CCCO[C@@H]1OCc1ccns1

bond: length (Å)
- N1-S2: 1.628
- S2=O3: 1.430
- S2=O4: 1.427
- S2-C5: 1.793
- C5-C6: 1.529
- C6-C7: 1.526
- C7-C8: 1.517
- C8-O9: 1.425
- O9-C10: 1.406
- C10-O11: 1.386
- O11-C12: 1.427
- C12-C13: 1.494
- C13:C14: 1.373
- C14:C15: 1.415
- C15:N16: 1.322
- N16:S17: 1.641
- C10-C5: 1.521
- S17:C13: 1.703
- N1-H18: 1.013
- N1-H19: 1.010
- C5-H20: 1.092
- C6-H21: 1.093
- C6-H22: 1.087
- C7-H23: 1.090
- C7-H24: 1.091
- C8-H25: 1.097
- C8-H26: 1.086
- C10-H27: 1.100
- C12-H28: 1.092
- C12-H29: 1.090
- C14-H30: 1.081
- C15-H31: 1.080

angle: value (degrees)
- N1-S2-O3: 107.1
- N1-S2-O4: 106.4
- N1-S2-C5: 107.4
- O3-S2-O4: 121.4
- O3-S2-C5: 106.5
- O4-S2-C5: 107.4
- S2-C5-C6: 110.1
- S2-C5-C10: 110.8
- C6-C5-C10: 109.0
- C5-C6-C7: 109.3
- C6-C7-C8: 110.3
- C7-C8-O9: 110.7
- C8-O9-C10: 111.1
- O9-C10-O11: 108.7